A relaxed molecule: calculated positions (Å); atoms in the order of the SMILES, hydrogens last

atom x y z
N1 -0.678 -4.057 0.384
C2 -0.415 -2.694 0.284
C3 -0.368 -2.067 -0.961
C4 -0.166 -0.696 -1.049
C5 -0.008 0.086 0.096
C6 0.200 1.517 -0.018
C7 0.383 2.539 0.845
C8 0.381 3.577 -0.234
Cl9 1.874 4.555 -0.390
C10 0.246 2.406 -1.248
C11 -0.058 -0.551 1.341
C12 -0.257 -1.916 1.437
H13 -0.346 -4.490 1.229
H14 -0.438 -4.595 -0.432
H15 -0.494 -2.653 -1.862
H16 -0.128 -0.226 -2.022
H17 0.469 2.624 1.918
H18 -0.441 4.287 -0.232
H19 -0.649 2.428 -1.869
H20 1.130 2.285 -1.873
H21 0.060 0.034 2.245
H22 -0.299 -2.391 2.409

Bonds of each atom but hydrogen, with their lengths:
N1: C2 1.392, H13 1.006, H14 1.006
C2: N1 1.392, C3 1.395, C12 1.400
C3: C2 1.395, C4 1.389, H15 1.082
C4: C3 1.389, C5 1.396, H16 1.081
C5: C4 1.396, C6 1.451, C11 1.399
C6: C5 1.451, C7 1.350, C10 1.518
C7: C6 1.350, C8 1.497, H17 1.080
C8: C7 1.497, Cl9 1.792, C10 1.555, H18 1.086
Cl9: C8 1.792
C10: C6 1.518, C8 1.555, H19 1.090, H20 1.089
C11: C5 1.399, C12 1.383, H21 1.083
C12: C2 1.400, C11 1.383, H22 1.083

Double bond: C6=C7
Aromatic bonds: C2:C3, C2:C12, C3:C4, C4:C5, C5:C11, C11:C12

SMILES: Nc1ccc(C2=C[C@@H](Cl)C2)cc1